Computed proton affinities of COc1ccc2c(CN)c[nH]c2c1 (gas phase, 298.15 K, ±2 kJ/mol)

ion formed: atom; proton affinity (kJ/mol)
COc1ccc2c(C[NH3+])c[nH]c2c1: N; 952
C[OH+]c1ccc2c(CN)c[nH]c2c1: O; 821